Calculated conformers (isolated molecules, atoms numbered as in the SMILES, hydrogens last, ±0.1 kcal/mol)

CS[C@@]1(C)C[C@@H]2[C@H](C(=O)Oc3cccc4[nH]ncc34)[C@H](C)C[C@H]2O1

conformer: shape | energy above the lowest (kcal/mol)
1: C1-S2-C3-C4 69°; C6-C7-C8-O9 -31°; C7-C8-O10-C11 177°; C8-O10-C11-C12 -64° | 0.00
2: C1-S2-C3-C4 69°; C6-C7-C8-O9 -34°; C7-C8-O10-C11 175°; C8-O10-C11-C12 49° | 0.05
3: C1-S2-C3-C4 179°; C6-C7-C8-O9 -34°; C7-C8-O10-C11 -178°; C8-O10-C11-C12 122° | 0.40
4: C1-S2-C3-C4 70°; C6-C7-C8-O9 -75°; C7-C8-O10-C11 -179°; C8-O10-C11-C12 -128° | 0.55
5: C1-S2-C3-C4 69°; C6-C7-C8-O9 -68°; C7-C8-O10-C11 -177°; C8-O10-C11-C12 59° | 0.73

CS[C@@]1(C)CC[C@@H](Cl)[C@H](OCS)[C@@H]1NO

1: C1-S2-C3-C4 64°; C7-C9-O10-C11 118°; C9-O10-C11-S12 68°; O10-C11-S12-H30 66°; C9-C13-N14-O15 143°; S2 on C3 axial; C4 on C3 equatorial; Cl8 on C7 equatorial; O10 on C9 equatorial; N14 on C13 axial; hydrogen bond N14-H···O10 2.15 Å | 0.00
2: C1-S2-C3-C4 48°; C7-C9-O10-C11 169°; C9-O10-C11-S12 -62°; O10-C11-S12-H30 87°; C9-C13-N14-O15 140°; S2 on C3 axial; C4 on C3 equatorial; Cl8 on C7 equatorial; O10 on C9 equatorial; N14 on C13 axial; hydrogen bond N14-H···O10 2.18 Å | 2.41
3: C1-S2-C3-C4 43°; C7-C9-O10-C11 99°; C9-O10-C11-S12 177°; O10-C11-S12-H30 73°; C9-C13-N14-O15 56°; S2 on C3 equatorial; C4 on C3 axial; Cl8 on C7 axial; O10 on C9 axial; N14 on C13 equatorial | 3.34
4: C1-S2-C3-C4 -73°; C7-C9-O10-C11 122°; C9-O10-C11-S12 73°; O10-C11-S12-H30 -82°; C9-C13-N14-O15 148°; S2 on C3 axial; C4 on C3 equatorial; Cl8 on C7 equatorial; O10 on C9 equatorial; N14 on C13 axial; hydrogen bond N14-H···O10 2.16 Å | 3.47
5: C1-S2-C3-C4 169°; C7-C9-O10-C11 99°; C9-O10-C11-S12 174°; O10-C11-S12-H30 74°; C9-C13-N14-O15 54°; S2 on C3 equatorial; C4 on C3 axial; Cl8 on C7 axial; O10 on C9 axial; N14 on C13 equatorial | 4.05

CS[C@@]1(C)CC[C@@H](Cl)[C@H](OCS)[C@H]1NO

1: C1-S2-C3-C4 -74°; C7-C9-O10-C11 103°; C9-O10-C11-S12 -145°; O10-C11-S12-H30 72°; C9-C13-N14-O15 -155°; S2 on C3 axial; C4 on C3 equatorial; Cl8 on C7 equatorial; O10 on C9 equatorial; N14 on C13 equatorial; hydrogen bond N14-H···O10 2.17 Å | 0.00
2: C1-S2-C3-C4 -47°; C7-C9-O10-C11 127°; C9-O10-C11-S12 175°; O10-C11-S12-H30 -73°; C9-C13-N14-O15 -147°; S2 on C3 axial; C4 on C3 equatorial; Cl8 on C7 equatorial; O10 on C9 equatorial; N14 on C13 equatorial | 0.19
3: C1-S2-C3-C4 -173°; C7-C9-O10-C11 116°; C9-O10-C11-S12 152°; O10-C11-S12-H30 73°; C9-C13-N14-O15 45°; S2 on C3 axial; C4 on C3 equatorial; Cl8 on C7 equatorial; O10 on C9 equatorial; N14 on C13 equatorial | 0.37
4: C1-S2-C3-C4 57°; C7-C9-O10-C11 136°; C9-O10-C11-S12 79°; O10-C11-S12-H30 -76°; C9-C13-N14-O15 -75° | 1.07
5: C1-S2-C3-C4 60°; C7-C9-O10-C11 148°; C9-O10-C11-S12 174°; O10-C11-S12-H30 -74°; C9-C13-N14-O15 -77° | 3.39

CS[C@@]1(C)CC[C@H](Cl)[C@@H](OCS)[C@@H]1NO

1: C1-S2-C3-C4 168°; C7-C9-O10-C11 -113°; C9-O10-C11-S12 -95°; O10-C11-S12-H30 66°; C9-C13-N14-O15 95°; S2 on C3 equatorial; C4 on C3 axial; Cl8 on C7 equatorial; O10 on C9 equatorial; N14 on C13 equatorial | 0.00
2: C1-S2-C3-C4 -54°; C7-C9-O10-C11 -111°; C9-O10-C11-S12 -95°; O10-C11-S12-H30 67°; C9-C13-N14-O15 95°; S2 on C3 equatorial; C4 on C3 axial; Cl8 on C7 equatorial; O10 on C9 equatorial; N14 on C13 equatorial | 2.06
3: C1-S2-C3-C4 -51°; C7-C9-O10-C11 -108°; C9-O10-C11-S12 -109°; O10-C11-S12-H30 -78°; C9-C13-N14-O15 93°; S2 on C3 equatorial; C4 on C3 axial; Cl8 on C7 equatorial; O10 on C9 equatorial; N14 on C13 equatorial | 3.41
4: C1-S2-C3-C4 178°; C7-C9-O10-C11 -108°; C9-O10-C11-S12 176°; O10-C11-S12-H30 73°; C9-C13-N14-O15 148°; S2 on C3 equatorial; C4 on C3 axial; Cl8 on C7 equatorial; O10 on C9 equatorial; N14 on C13 equatorial; hydrogen bond N14-H···O10 2.20 Å | 3.57
5: C1-S2-C3-C4 47°; C7-C9-O10-C11 -137°; C9-O10-C11-S12 60°; O10-C11-S12-H30 61°; C9-C13-N14-O15 -50°; S2 on C3 equatorial; C4 on C3 axial; Cl8 on C7 equatorial; O10 on C9 equatorial; N14 on C13 equatorial | 3.63

CS[C@@]1(C)CC[C@@H](O)OCN1[C@H](Oc1n[nH]nc1F)[N+](=O)[O-]

1: C1-S2-C3-C4 -68°; C6-C7-O8-H34 -175°; C10-N11-C12-O13 58°; N11-C12-O13-C14 171°; C12-O13-C14-N15 -5° | 0.00
2: C1-S2-C3-C4 -76°; C6-C7-O8-H34 -176°; C10-N11-C12-O13 60°; N11-C12-O13-C14 69°; C12-O13-C14-N15 31° | 1.46
3: C1-S2-C3-C4 -67°; C6-C7-O8-H34 -176°; C10-N11-C12-O13 -126°; N11-C12-O13-C14 168°; C12-O13-C14-N15 -8° | 2.17
4: C1-S2-C3-C4 -75°; C6-C7-O8-H34 -176°; C10-N11-C12-O13 -96°; N11-C12-O13-C14 157°; C12-O13-C14-N15 1° | 2.45
5: C1-S2-C3-C4 -76°; C6-C7-O8-H34 -176°; C10-N11-C12-O13 59°; N11-C12-O13-C14 168°; C12-O13-C14-N15 -179° | 3.02

CS[C@@]1(C)CC[C@H](O)OCN1[C@@H](Oc1n[nH]nc1F)[N+](=O)[O-]

1: C1-S2-C3-C4 -178°; C6-C7-O8-H34 175°; C10-N11-C12-O13 -53°; N11-C12-O13-C14 -166°; C12-O13-C14-N15 168° | 0.00
2: C1-S2-C3-C4 -43°; C6-C7-O8-H34 175°; C10-N11-C12-O13 -54°; N11-C12-O13-C14 -164°; C12-O13-C14-N15 164° | 1.29
3: C1-S2-C3-C4 37°; C6-C7-O8-H34 175°; C10-N11-C12-O13 96°; N11-C12-O13-C14 -150°; C12-O13-C14-N15 0° | 2.21
4: C1-S2-C3-C4 55°; C6-C7-O8-H34 175°; C10-N11-C12-O13 -66°; N11-C12-O13-C14 -169°; C12-O13-C14-N15 -177° | 2.54